Calculated bonds broken and formed (isolated molecules, 298.15 K, bond dissociation enthalpies in kcal/mol, machine-learned potential, ±0.6 kcal/mol):

CCC1CC(C=O)CCC1=O + hydrogen fluoride (F) → O=CC1CCC(=O)C(F)C1 + ethane (CC)
Broken: C-C in CCC1CC(C=O)CCC1=O 80.9, F-H in hydrogen fluoride (F) 136.3
Formed: C-F in O=CC1CCC(=O)C(F)C1 103.3, C-H in ethane (CC) 101.0
ΔH = 217.2 - 204.3 = 12.9 kcal/mol

CCC1CC(N(C)C)CCC1=O + hydrogen peroxide (OO) → water (O) + CN(C)C1CCC(=O)C(CCO)C1
Broken: H-C in CCC1CC(N(C)C)CCC1=O 100.9, O-O in hydrogen peroxide (OO) 50.1
Formed: H-O in water (O) 118.6, C-O in CN(C)C1CCC(=O)C(CCO)C1 93.8
ΔH = 151.0 - 212.4 = -61.4 kcal/mol